**Computed heats of reaction (isolated molecules, 298.15 K, machine-learned potential, ±0.5 kcal/mol)**

reaction: ΔH (kcal/mol)
OCCC1C=CC1 + Cl (hydrogen chloride) -> OCCC1CCC1Cl: -22.8
OCCC1C=CC1 + Br (hydrogen bromide) -> OCCC1CC(Br)C1: -22.6
OCCC1C=CC1 -> C=CC1C=CC1 + O (water): 8.1
OCCC1C=CC1 + C (methane) -> CCC1C=CC1 + CO (methanol): 5.4
OCCC1C=CC1 + [H][H] (hydrogen) -> OCCC1CCC1 ((2-hydroxyethyl)cyclobutane): -32.7
OCCC1C=CC1 + C (methane) -> CC1C=CC1 + CCO (ethanol): 2.7
OCCC1C=CC1 + Br (hydrogen bromide) -> OCCC1CCC1Br: -24.5
OCCC1C=CC1 + BrBr (bromine) -> OCCC1CC(Br)C1Br: -36.9
SC1=CC(Br)C1 + ClCl (chlorine) -> SC1=CC(Cl)(Br)C1 + Cl (hydrogen chloride): -27.4
SC1=CC(Br)C1 + BrBr (bromine) -> SC1(Br)CC(Br)C1Br: -28.0
SC1=CC(Br)C1 + N (ammonia) -> NC1C=C(S)C1 + Br (hydrogen bromide): 4.3
SC1=CC(Br)C1 + Cl (hydrogen chloride) -> SC1CC(Br)C1Cl: -16.3
SC1=CC(Br)C1 + Cl (hydrogen chloride) -> SC1(Cl)CC(Br)C1: -15.0
SC1=CC(Br)C1 + O (water) -> OC1C(S)CC1Br: -13.4
SC1=CC(Br)C1 + O (water) -> OC1(S)CC(Br)C1: -14.9
SC1=CC(C2CO2)C1 + O (water) -> OCC(O)C1C=C(S)C1: -22.5
SC1=CC(C2CO2)C1 + ClCl (chlorine) -> SC1=CC(C2CO2)C1Cl + Cl (hydrogen chloride): -30.4
SC1=CC(C2CO2)C1 + Br (hydrogen bromide) -> SC1CC(C2CO2)C1Br: -21.0
SC1=CC(C2CO2)C1 + O (water) -> OC1(S)CC(C2CO2)C1: -16.3
SC1=CC(C2CO2)C1 + Cl (hydrogen chloride) -> SC1CC(C2CO2)C1Cl: -17.3
SC1=CC(C2CO2)C1 + Br (hydrogen bromide) -> SC1(Br)CC(C2CO2)C1: -18.4
SC1=CC(C2CO2)C1 + O (water) -> OC1C(S)CC1C1CO1: -13.4
SC1=CC(C2CO2)C1 + Cl (hydrogen chloride) -> SC1(Cl)CC(C2CO2)C1: -17.0
SC1C=CC1 + Br (hydrogen bromide) -> SC1CC(Br)C1: -21.2
SC1C=CC1 + Br (hydrogen bromide) -> SC1CCC1Br: -22.3
SC1C=CC1 + BrBr (bromine) -> SC1CC(Br)C1Br: -34.0
SC1C=CC1 + Cl (hydrogen chloride) -> SC1CC(Cl)C1: -20.1
SC1C=CC1 + [H][H] (hydrogen) -> SC1CCC1 (mercaptocyclobutane): -33.0
SC1C=CC1 + ClCl (chlorine) -> SC1(Cl)C=CC1 + Cl (hydrogen chloride): -28.9
SC1C=CC1 + ClCl (chlorine) -> SC1C=CC1Cl + Cl (hydrogen chloride): -30.6
SC1C=CC1 + O (water) -> OC1CCC1S: -16.7
[SiH3]C1=CCC1 + Cl (hydrogen chloride) -> [SiH3]C1CCC1Cl: -17.8
[SiH3]C1=CCC1 + ClCl (chlorine) -> [SiH3]C1=CC(Cl)C1 + Cl (hydrogen chloride): -30.6
[SiH3]C1=CCC1 + Br (hydrogen bromide) -> [SiH3]C1(Br)CCC1: -19.7
[SiH3]C1=CCC1 + O (water) -> OC1([SiH3])CCC1: -8.1
[SiH3]C1=CCC1 + BrBr (bromine) -> [SiH3]C1(Br)CCC1Br: -33.0
[SiH3]C1=CCC1 + ClCl (chlorine) -> [SiH3]C1=CCC1Cl + Cl (hydrogen chloride): -31.1
[SiH3]C1=CCC1 + Cl (hydrogen chloride) -> [SiH3]C1(Cl)CCC1: -17.4
[SiH3]C1=CCC1 + Br (hydrogen bromide) -> [SiH3]C1CCC1Br: -19.5
BrC1=CCCC1 + O (water) -> OC1(Br)CCCC1: -13.7
BrC1=CCCC1 + BrBr (bromine) -> BrC1CCCC1(Br)Br: -23.9
BrC1=CCCC1 + Cl (hydrogen chloride) -> ClC1CCCC1Br: -15.5
BrC1=CCCC1 + ClCl (chlorine) -> ClC1CCC=C1Br + Cl (hydrogen chloride): -30.0
BrC1=CCCC1 + Br (hydrogen bromide) -> BrC1CCCC1Br: -17.5
BrC1=CCCC1 + [H][H] (hydrogen) -> BrC1CCCC1 (bromocyclopentane): -28.6
BrC1=CCCC1 + Cl (hydrogen chloride) -> ClC1(Br)CCCC1: -12.7
BrC1=CCCC1 + ClCl (chlorine) -> ClC1C=C(Br)CC1 + Cl (hydrogen chloride): -31.0